Conformers (calculated, isolated molecules, atoms numbered as in the SMILES, hydrogens last, from a machine-learned potential, ±0.4 kJ/mol)

C=C(C)CNC(=O)CC(C)C:

conformer	shape	ΔE (kJ/mol)
1	C1-C2-C4-N5 -122°; C2-C4-N5-C6 -104°; C4-N5-C6-O7 0°; N5-C6-C8-C9 -139°; C6-C8-C9-C10 -173°	0.00
2	C1-C2-C4-N5 -118°; C2-C4-N5-C6 -107°; C4-N5-C6-O7 -1°; N5-C6-C8-C9 -138°; C6-C8-C9-C10 63°	0.04
3	C1-C2-C4-N5 -122°; C2-C4-N5-C6 -99°; C4-N5-C6-O7 -4°; N5-C6-C8-C9 130°; C6-C8-C9-C10 172°	0.71
4	C1-C2-C4-N5 -120°; C2-C4-N5-C6 -100°; C4-N5-C6-O7 -6°; N5-C6-C8-C9 -86°; C6-C8-C9-C10 174°	3.22
5	C1-C2-C4-N5 -110°; C2-C4-N5-C6 -98°; C4-N5-C6-O7 -4°; N5-C6-C8-C9 -96°; C6-C8-C9-C10 -60°	5.92

C=C(C)CNC(=O)CCC:

conformer	shape	ΔE (kJ/mol)
1	C1-C2-C4-N5 -120°; C2-C4-N5-C6 -104°; C4-N5-C6-O7 -1°; N5-C6-C8-C9 -141°; C6-C8-C9-C10 65°	0.00
2	C1-C2-C4-N5 -121°; C2-C4-N5-C6 -102°; C4-N5-C6-O7 -4°; N5-C6-C8-C9 136°; C6-C8-C9-C10 -64°	0.81
3	C1-C2-C4-N5 -119°; C2-C4-N5-C6 -100°; C4-N5-C6-O7 -5°; N5-C6-C8-C9 178°; C6-C8-C9-C10 -179°	3.72
4	C1-C2-C4-N5 3°; C2-C4-N5-C6 -100°; C4-N5-C6-O7 -5°; N5-C6-C8-C9 130°; C6-C8-C9-C10 176°	4.84

C=C(C)CNC(=O)CCCl:

conformer	shape	ΔE (kJ/mol)
1	C1-C2-C4-N5 -119°; C2-C4-N5-C6 -101°; C4-N5-C6-O7 -4°; N5-C6-C8-C9 -130°; C6-C8-C9-Cl10 69°	0.00
2	C1-C2-C4-N5 -118°; C2-C4-N5-C6 -105°; C4-N5-C6-O7 0°; N5-C6-C8-C9 129°; C6-C8-C9-Cl10 -69°	3.37
3	C1-C2-C4-N5 -120°; C2-C4-N5-C6 -103°; C4-N5-C6-O7 -5°; N5-C6-C8-C9 146°; C6-C8-C9-Cl10 176°	5.05
4	C1-C2-C4-N5 6°; C2-C4-N5-C6 -103°; C4-N5-C6-O7 -6°; N5-C6-C8-C9 152°; C6-C8-C9-Cl10 178°	6.82

C=C(C)CNC(=O)CS:

conformer	shape	ΔE (kJ/mol)
1	C1-C2-C4-N5 -118°; C2-C4-N5-C6 -103°; C4-N5-C6-O7 -2°; N5-C6-C8-S9 -18°; C6-C8-S9-H20 -72°	0.00
2	C1-C2-C4-N5 -118°; C2-C4-N5-C6 -102°; C4-N5-C6-O7 -3°; N5-C6-C8-S9 11°; C6-C8-S9-H20 72°	0.15
3	C1-C2-C4-N5 4°; C2-C4-N5-C6 -103°; C4-N5-C6-O7 -4°; N5-C6-C8-S9 -18°; C6-C8-S9-H20 -73°	1.49
4	C1-C2-C4-N5 117°; C2-C4-N5-C6 -93°; C4-N5-C6-O7 -3°; N5-C6-C8-S9 -21°; C6-C8-S9-H20 -70°	5.07

C=C(C)CNC(=O)Cc1ccc(N)cc1:

conformer	shape	ΔE (kJ/mol)
1	C1-C2-C4-N5 -123°; C2-C4-N5-C6 -112°; C4-N5-C6-O7 -6°; N5-C6-C8-C9 -25°; C6-C8-C9-C10 98°	0.00
2	C1-C2-C4-N5 4°; C2-C4-N5-C6 -109°; C4-N5-C6-O7 -5°; N5-C6-C8-C9 -20°; C6-C8-C9-C10 -82°	0.70
3	C1-C2-C4-N5 6°; C2-C4-N5-C6 -114°; C4-N5-C6-O7 -6°; N5-C6-C8-C9 -25°; C6-C8-C9-C10 -78°	0.89
4	C1-C2-C4-N5 -122°; C2-C4-N5-C6 -100°; C4-N5-C6-O7 -12°; N5-C6-C8-C9 -85°; C6-C8-C9-C10 -67°	1.75
5	C1-C2-C4-N5 -122°; C2-C4-N5-C6 -101°; C4-N5-C6-O7 -10°; N5-C6-C8-C9 -71°; C6-C8-C9-C10 106°	2.10

C=C(C)CNC(=O)Cc1cccs1:

conformer	shape	ΔE (kJ/mol)
1	C1-C2-C4-N5 -120°; C2-C4-N5-C6 -103°; C4-N5-C6-O7 -1°; N5-C6-C8-C9 7°; C6-C8-C9-C10 -93°	0.00
2	C1-C2-C4-N5 -120°; C2-C4-N5-C6 -100°; C4-N5-C6-O7 -1°; N5-C6-C8-C9 14°; C6-C8-C9-C10 -92°	0.08
3	C1-C2-C4-N5 -121°; C2-C4-N5-C6 -105°; C4-N5-C6-O7 -3°; N5-C6-C8-C9 -4°; C6-C8-C9-C10 -88°	0.23
4	C1-C2-C4-N5 -121°; C2-C4-N5-C6 -107°; C4-N5-C6-O7 -7°; N5-C6-C8-C9 -30°; C6-C8-C9-C10 -83°	1.49
5	C1-C2-C4-N5 -3°; C2-C4-N5-C6 110°; C4-N5-C6-O7 3°; N5-C6-C8-C9 10°; C6-C8-C9-C10 87°	1.64